Bond strengths of ON=Cc1ccsn1, calculated (gas phase, 298.15 K, machine-learned potential, ±1.9 kJ/mol)

| bond | radicals formed | bond dissociation enthalpy (kJ/mol) |
| --- | --- | --- |
| C-H | ON=Cc1[c]csn1 + hydrogen atom, [H] | 491.9 |
| C-H | ON=Cc1c[c]sn1 + hydrogen atom, [H] | 490.3 |
| C-C | [CH]=NO + [c]1ccsn1 | 465.9 |
| C-H | ON=[C]c1ccsn1 + hydrogen atom, [H] | 450.3 |
| O-H | [O]N=Cc1ccsn1 + hydrogen atom, [H] | 349.6 |
| N-O | hydroxyl radical, [OH] + [N]=Cc1ccsn1 | 265.0 |